**Tautomeric equilibria, calculated (isolated molecules, 298.15 K, ±0.4 kcal/mol)**

tautomer A             tautomer B             ΔH (A to B) (kcal/mol)  ΔG (A to B) (kcal/mol)
CCCOC(S)=Cc1ccc(C)cc1  CCCOC(=S)Cc1ccc(C)cc1  -12.9                   -12.3
CCOC(S)=CC(F)F         CCOC(=S)CC(F)F         -13.9                   -13.3
CCOC(S)=CCCO           CCOC(=S)CCCO           -14.6                   -13.6
CCOC(S)=CSC            CCOC(=S)CSC            -14.3                   -13.1
CCOC(S)=Cc1cccs1       CCOC(=S)Cc1cccs1       -11.1                   -10.8
CN(C)C=C(S)OCBr        CN(C)CC(=S)OCBr        -9.5                    -9.1
CN(C)COC(S)=CCCO       CN(C)COC(=S)CCCO       -15.4                   -14.4
COC(=O)C=C(S)OC        COC(=O)CC(=S)OC        -7.3                    -7.6
COC(=S)C=C(O)OC        COC(=O)CC(=S)OC        -7.1                    -8.2